# Dissociation curves, computed (gas phase, molecules kept rigid in the shapes that they have in contact, zero with the same shapes far apart, ±0.4 kJ/mol)

## CC1=C[C@@H]1C=O and CCl (chloromethane), C···Cl

distance (Å)  interaction energy (kJ/mol)
3.19          -12.9
3.39          -18.1
3.59          -19.4
3.79          -18.6
3.99          -16.7
4.29          -13.5
4.59          -10.4
5.09          -6.5
5.59          -3.9
6.59          -1.4
7.59          -0.5
9.59          0.0

## FCCC1CC1 and FC(F)F (fluoroform), F···C

distance (Å)  interaction energy (kJ/mol)
2.89          -6.4
3.09          -13.9
3.29          -15.5
3.49          -14.6
3.69          -12.9
3.99          -10.1
4.29          -7.8
4.79          -5.0
5.29          -3.2
6.29          -1.5
7.29          -0.8
9.29          -0.3

## N#C[C@@H](O)CBr and Nc1ccccc1 (aniline), H···N

distance (Å)  interaction energy (kJ/mol)
1.44          -20.1
1.64          -43.8
1.84          -48.9
2.04          -46.1
2.24          -40.3
2.54          -31.0
2.84          -23.0
3.34          -13.8
3.84          -8.4
4.84          -3.5
5.84          -1.6
7.84          -0.4